## Computed isomers (isolated molecules, 298.15 K)

### C6H8F3NO2 (±0.01 eV)

isomer,enthalpy above the lowest of these (eV)
CN(/C=C/C(F)(F)F)CC(=O)O,0.000
CN(/C=C\C(F)(F)F)CC(=O)O,0.197

### C15H14N8 (±0.04 eV)

isomer,enthalpy above the lowest of these (eV)
NNc1cnnc2ccc(CCc3cnc4n[nH]nc4c3)cc12,0.000
C(=N\c1cnc2cncnc2c1)/[C@H]1NCC[C@H]2c3n[nH]nc3[C@@H]12,0.987

### C8H8N2O2S (±0.02 eV)

isomer,enthalpy above the lowest of these (eV)
NC(=O)[C@H]1C(=O)N[C@@H]1c1cccs1,0.000
NC(=O)CC(=O)/N=C/c1cccs1,0.021
CS(=O)(=O)c1ccc2[nH]ncc2c1,0.854
O=[N+]([O-])c1ccc(C/N=C/S)cc1,3.421

### C5H7NO2 (±0.008 eV)

isomer,enthalpy above the lowest of these (eV)
NC(=O)/C=C\C=C/O,0.000
NC(=O)/C=C/C=C/O,0.011
NC(=O)/C=C/C=C\O,0.017
NC(=O)/C=C\C=C\O,0.025

### C8H15NO (±0.02 eV)

isomer,enthalpy above the lowest of these (eV)
CC(C)(CC1CC1)C(N)=O,0.000
C/N=C(/C=O)CC(C)(C)C,0.520

### C7H13Cl (±0.016 eV)

isomer,enthalpy above the lowest of these (eV)
C[C@H]1CCC[C@@H](Cl)C1,0.000
C[C@@H]1CC[C@@H](Cl)CC1,0.000
C[C@H]1CCCC[C@@H]1Cl,0.010
ClCC1CCCCC1,0.158
CC[C@H]1CCC[C@H]1Cl,0.277

### C8H9NO3 (±0.02 eV)

isomer,enthalpy above the lowest of these (eV)
CC(=O)[C@H]1COC(=O)[C@@H]1CC#N,0.000
N[C@H]1C(=O)OC[C@@H]1c1ccco1,0.471
N#CC[C@H]1C(=O)OC[C@@H]1[C@@H]1CO1,1.221

### C16H29NOS (±0.013 eV)

isomer,enthalpy above the lowest of these (eV)
C1CCCC(C[C@H]2C[C@@H]3CNCO[C@H]3CS2)CCC1,0.000
C1CCCC(C[C@H]2C[C@@H]3CNCO[C@@H]3CS2)CCC1,0.181
C1CCCC(C[C@H]2C[C@H]3CNCO[C@@H]3CS2)CCC1,0.310
C1CCCC(C[C@H]2C[C@H]3CNCO[C@H]3CS2)CCC1,0.322